Enthalpies of isomers, computed (isolated molecules, 298.15 K, ±1.3 kJ/mol):

C9H16O3S

isomer: ΔH relative to the lowest isomer listed (kJ/mol)
C=CO[C@@H](/C=C/C(C)C)S(C)(=O)=O: 0
C=CO[C@@H](/C=C\C(C)C)S(C)(=O)=O: 4

C6H10O2S

CS/C=C/COC(C)=O: 0
C=C(/C=C/CO)[S@@](C)=O: 160
COCC=C=C[S@@](C)=O: 266